Tautomers (computed, gas phase, 298.15 K, ±2 kJ/mol):

tautomer A: tautomer B; ΔH (A to B) (kJ/mol); ΔG (A to B) (kJ/mol); B at equilibrium (%)
CC(=O)Nc1cnc(Cl)cn1: CC(=O)N=c1cnc(Cl)c[nH]1; 47.1; 49.5; <1
CC(=O)Nc1cnc(Cl)cn1: CC(O)=Nc1cnc(Cl)cn1; 25.6; 29.3; <1
CC(=O)Nc1cnc(Cl)cn1: C=C(O)Nc1cnc(Cl)cn1; 94.2; 97.5; <1
CC(=O)Nc1cnc(Cl)cn1: C=C(O)N=c1cnc(Cl)c[nH]1; 150.1; 154.2; <1
CC(=O)Nc1cnc(F)cn1: CC(O)=Nc1cnc(F)cn1; 25.8; 29.7; <1
CC(=O)Nc1cnc(F)cn1: CC(=O)N=c1cnc(F)c[nH]1; 51.3; 53.6; <1
CC(=O)Nc1cnc(F)cn1: C=C(O)N=c1cnc(F)c[nH]1; 156.7; 160.8; <1
CC(=O)Nc1cnc(F)cn1: C=C(O)Nc1cnc(F)cn1; 96.9; 100.1; <1
CC(=O)Nc1cnc(N)cn1: C=C(O)N=c1cnc(N)c[nH]1; 158.4; 161.8; <1
CC(=O)Nc1cnc(N)cn1: C=C(O)Nc1cnc(N)cn1; 97.1; 100.0; <1
CC(=O)Nc1cnc(N)cn1: C=C(O)Nc1c[nH]c(=N)cn1; 175.9; 177.7; <1
CC(=O)Nc1cnc(N)cn1: CC(=O)N=c1cnc(N)c[nH]1; 49.7; 51.8; <1
CC(=O)Nc1cnc(NC(C)=O)cn1: C=C(O)N=c1cnc(NC(=C)O)c[nH]1; 262.1; 267.9; <1
CC(=O)Nc1cnc(NC(C)=O)cn1: C=C(O)Nc1c[nH]c(=NC(C)=O)cn1; 151.1; 155.5; <1
CC(=O)Nc1cnc(NC(C)=O)cn1: CC(=O)N=c1cnc(NC(C)=O)c[nH]1; 41.5; 43.8; <1
CC(=O)Nc1cnc(NC(C)=O)cn1: CC(O)=Nc1cnc(N=C(C)O)cn1; 49.2; 58.7; <1
CC(=O)Nc1cnc(OC(C)=O)cn1: C=C(O)Nc1cnc(OC(=C)O)cn1; 192.6; 199.5; <1
CC(=O)Nc1cnc(OC(C)=O)cn1: CC(=O)N=c1cnc(OC(C)=O)c[nH]1; 46.8; 49.4; <1
CC(=O)Nc1cnc(OC(C)=O)cn1: C=C(O)Oc1c[nH]c(=NC(C)=O)cn1; 152.4; 157.2; <1
CC(=O)Nc1cnc(OC(C)=O)cn1: C=C(O)Oc1cnc(NC(C)=O)cn1; 91.5; 95.9; <1
CC(=O)Nc1cnc([N+](=O)[O-])cn1: CC(=O)N=C1C=NC(=[N+]([O-])O)C=N1; 122.2; 123.9; <1
CC(=O)Nc1cnc([N+](=O)[O-])cn1: C=C(O)N=C1C=NC([N+](=O)[O-])C=N1; 194.7; 198.8; <1
CC(=O)Nc1cnc([N+](=O)[O-])cn1: C=C(O)Nc1cnc([N+](=O)[O-])cn1; 90.2; 94.1; <1
CC(=O)Nc1cnc([N+](=O)[O-])cn1: C=C(O)N=C1C=NC(=[N+]([O-])O)C=N1; 164.2; 171.3; <1